**Bonds broken and formed, calculated (isolated molecules, 298.15 K, bond dissociation enthalpies in kcal/mol, ±0.6 kcal/mol)**

COCC1CCO1 + ClCl -> ClCOCC1CCO1 + Cl; broken C-H in COCC1CCO1 96.1, Cl-Cl in ClCl 57.8; formed C-Cl in ClCOCC1CCO1 83.8, H-Cl in Cl 103.0; ΔH 153.9 - 186.8 = -32.9 kcal/mol

C=Cc1nccc(Cc2ccccc2)n1 + N -> C=Cc1nccc(CN)n1 + c1ccccc1; broken C-C in C=Cc1nccc(Cc2ccccc2)n1 92.9, N-H in N 107.2; formed C-N in C=Cc1nccc(CN)n1 75.8, C-H in c1ccccc1 112.6; ΔH 200.1 - 188.4 = 11.7 kcal/mol